Geometry and vibrations, computed (gas phase, Å, at the energy minimum)

CP(C)C[C@](C)(CF)N(O)[C@H]1CCN[C@@H]2CCC[C@H]21, C14H28FN2OP:

47
CP(C)C[C@](C)(CF)N(O)[C@H]1CCN[C@@H]2CCC[C@H]21
H 2.21 0.75 -0.86
H -0.32 -1.88 2.61
H -2.89 0.01 2.03
H 1.78 -2.80 -2.18
C 2.06 0.46 -1.90
H -3.00 1.00 4.32
C 0.02 1.62 -2.58
H -1.02 -3.11 1.52
C 1.11 -0.74 -1.93
N -0.19 -1.03 0.17
C -0.53 1.03 -1.28
C -2.33 1.74 3.90
H -1.95 2.36 4.71
C -1.18 -2.15 2.00
H -1.60 1.20 -1.23
C 3.45 -1.46 -1.69
H 4.07 -2.18 -2.21
C -1.45 -1.08 0.94
H -2.25 -2.46 -0.52
H 1.77 -2.27 -0.52
H 1.44 -0.92 1.14
C -0.13 2.37 2.33
H -0.43 1.10 -3.43
H 0.24 2.99 3.15
H 3.89 -1.29 -0.71
H -0.99 -1.04 -1.70
C 1.99 -1.94 -1.54
C 3.35 -0.12 -2.44
H 3.24 -0.28 -3.52
H -2.91 -0.82 -0.65
H -3.41 -1.87 0.67
H -0.08 1.55 -0.43
C -0.21 -0.47 -1.19
P -0.93 0.88 3.06
H -2.04 1.02 0.88
H -2.89 2.38 3.21
C -2.57 -1.59 0.04
H 4.22 0.52 -2.29
F -2.27 -2.26 2.85
H 1.89 2.43 -2.40
N 1.49 1.55 -2.69
C -1.90 0.23 1.62
H -0.83 2.96 1.74
H 0.71 2.07 1.71
H 0.85 -0.85 -2.99
H -0.28 2.67 -2.67
O 0.76 -0.27 0.94

Frequencies (harmonic, cm-1): 32, 41, 65, 68, 80, 107, 125, 158, 182, 186, 191, 208, 217, 227, 228, 244, 257, 293, 299, 312, 316, 329, 334, 341, 347, 379, 406, 437, 494, 512, 534, 575, 602, 642, 672, 690, 718, 734, 743, 777, 783, 793, 831, 842, 859, 885, 903, 920, 920, 922, 934, 953, 967, 971, 991, 994, 1004, 1033, 1046, 1058, 1074, 1092, 1128, 1143, 1145, 1166, 1169, 1173, 1192, 1206, 1235, 1238, 1244, 1273, 1280, 1295, 1307, 1309, 1312, 1316, 1318, 1328, 1336, 1337, 1343, 1359, 1365, 1390, 1392, 1401, 1407, 1418, 1419, 1446, 1467, 1471, 1477, 1482, 1489, 1496, 1497, 1501, 1505, 1511, 1515, 1517, 1527, 2980, 3012, 3018, 3020, 3021, 3040, 3042, 3045, 3046, 3046, 3067, 3070, 3084, 3087, 3096, 3099, 3101, 3104, 3105, 3107, 3116, 3120, 3123, 3133, 3137, 3144, 3546, 3808
Zero-point energy: 1095 kJ/mol
Entropy at 298.15 K (vibrations below 60 cm^-1 counted as 60): 615.5 J/(mol K)
Rotational constants (GHz): 0.546, 0.220, 0.196

CP(C)C[C@](C)(CF)N(O)[C@H]1CCN[C@@H]2CCC[C@@H]21, C14H28FN2OP:

47
CP(C)C[C@](C)(CF)N(O)[C@H]1CCN[C@@H]2CCC[C@@H]21
H 1.55 -0.20 -2.86
C 3.13 -0.92 2.54
H 1.13 -0.76 0.79
C -0.88 -0.08 -1.01
H 3.40 0.03 2.08
H -1.03 -2.50 2.37
H 2.22 2.52 -2.00
H -0.50 -0.39 -4.80
H 2.00 1.10 -1.00
H -3.13 1.01 0.49
C -0.27 0.92 -3.25
H 2.13 0.43 5.03
H 0.08 -1.82 -2.88
H 0.09 2.33 -0.23
H -2.66 -0.81 -1.99
C -1.65 -1.16 -1.78
H 0.49 0.88 4.54
C -0.91 -0.54 1.48
H 0.78 0.80 1.52
H -1.71 -2.08 -1.21
C 1.48 0.61 4.17
C -1.64 -0.02 2.72
N -1.40 0.25 0.33
C 0.16 2.22 -1.31
H -1.53 1.06 2.79
H -0.48 1.79 -3.87
H 3.81 -1.12 3.37
C 0.60 -0.27 1.61
H -0.04 3.19 -1.76
H 3.25 -1.72 1.81
C -0.93 -1.43 -3.09
F -0.31 -2.67 0.51
C -1.19 -2.03 1.40
P 1.40 -0.92 3.15
C -0.84 1.20 -1.85
H -2.70 -0.26 2.68
H -1.22 -0.48 3.62
H 1.88 1.45 3.60
H 0.14 -0.43 -0.86
C 1.54 1.70 -1.78
C 1.25 0.83 -3.03
H 1.79 1.18 -3.91
N -0.92 -0.22 -3.90
O -2.83 0.12 0.27
H -1.85 1.60 -1.92
H -1.46 -2.20 -3.65
H -2.20 -2.21 1.05

Frequencies (harmonic, cm-1): 31, 41, 49, 62, 80, 112, 122, 136, 159, 191, 194, 197, 213, 228, 239, 247, 265, 279, 283, 288, 320, 328, 344, 352, 380, 388, 424, 433, 484, 522, 578, 584, 600, 650, 664, 688, 725, 744, 771, 785, 801, 808, 834, 836, 860, 874, 898, 908, 915, 923, 936, 945, 951, 970, 978, 989, 1016, 1037, 1052, 1060, 1066, 1072, 1098, 1121, 1128, 1140, 1169, 1181, 1195, 1211, 1231, 1242, 1251, 1272, 1277, 1282, 1296, 1305, 1315, 1316, 1319, 1326, 1332, 1333, 1341, 1345, 1356, 1375, 1385, 1402, 1418, 1421, 1424, 1452, 1468, 1470, 1478, 1483, 1487, 1491, 1496, 1498, 1501, 1505, 1518, 1519, 1524, 2947, 3021, 3024, 3029, 3033, 3040, 3042, 3046, 3056, 3060, 3067, 3074, 3079, 3087, 3088, 3104, 3107, 3110, 3110, 3112, 3118, 3127, 3128, 3132, 3136, 3141, 3529, 3830
Zero-point energy: 1094 kJ/mol
Entropy at 298.15 K (vibrations below 60 cm^-1 counted as 60): 617.8 J/(mol K)
Rotational constants (GHz): 0.516, 0.232, 0.206

CP(C)C[C@](C)(CNO)N1CCCCC[C@@H]1CCO, C14H31N2O2P:

50
CP(C)C[C@](C)(CNO)N1CCCCC[C@@H]1CCO
P -3.32 0.49 1.44
H 0.57 -2.65 -1.23
H -1.80 1.55 -0.13
O 3.09 -3.39 -0.39
C -1.67 0.82 0.67
H 3.00 0.06 -1.75
H 2.88 2.39 -1.79
C -1.79 -1.15 -0.89
H -0.12 -2.27 0.98
H -1.05 1.29 1.44
H 0.89 0.66 -2.34
C 2.84 -0.09 -0.68
C 0.86 2.38 -1.04
H 1.64 -1.35 0.52
H -4.42 2.13 2.87
C 0.33 1.01 -1.47
C 2.93 1.26 0.03
C 1.53 -0.87 -0.46
H 2.64 3.36 -0.35
H 0.84 -0.29 2.05
H -5.46 1.06 0.45
H -3.19 2.92 1.86
C -4.44 1.01 0.08
H -4.41 0.28 -0.73
H 0.60 3.12 -1.80
H 2.39 -3.95 -0.03
H 3.98 1.47 0.23
N -0.00 -0.72 2.42
N 0.39 0.04 -0.38
H 0.35 2.66 -0.12
H 2.45 -3.67 -2.35
H 3.65 -0.74 -0.34
H 2.42 1.22 0.99
C 1.41 -2.00 -1.50
H -0.70 1.13 -1.81
H -1.65 -1.73 1.67
H 1.17 -1.57 -2.48
C 2.37 2.41 -0.82
H 0.10 -1.53 4.13
H 3.49 -2.29 -2.02
H -4.16 1.99 -0.32
H -2.75 -1.42 -0.44
H -2.71 1.96 3.28
C -0.91 -0.42 0.14
O 0.50 -1.75 3.28
C 2.65 -2.87 -1.64
C -0.68 -1.39 1.31
H -1.32 -2.07 -1.24
H -1.99 -0.52 -1.75
C -3.42 2.03 2.45

Frequencies (harmonic, cm-1): 36, 44, 49, 55, 62, 68, 100, 123, 145, 166, 169, 186, 200, 206, 225, 229, 236, 255, 263, 270, 281, 288, 293, 297, 323, 347, 352, 371, 380, 421, 431, 458, 504, 515, 546, 579, 589, 686, 705, 723, 742, 780, 799, 822, 834, 851, 858, 875, 892, 898, 912, 922, 925, 947, 961, 968, 983, 992, 1005, 1020, 1046, 1062, 1069, 1092, 1107, 1110, 1116, 1126, 1139, 1166, 1181, 1195, 1219, 1225, 1250, 1265, 1274, 1279, 1297, 1301, 1314, 1325, 1330, 1339, 1350, 1362, 1372, 1377, 1383, 1385, 1387, 1396, 1400, 1402, 1413, 1423, 1430, 1450, 1468, 1470, 1477, 1478, 1479, 1482, 1483, 1487, 1494, 1497, 1500, 1511, 1517, 1527, 1528, 3004, 3010, 3014, 3016, 3020, 3022, 3022, 3023, 3028, 3029, 3037, 3039, 3062, 3062, 3072, 3075, 3079, 3082, 3089, 3094, 3105, 3106, 3108, 3109, 3114, 3126, 3128, 3142, 3480, 3837, 3841
Zero-point energy: 1184 kJ/mol
Entropy at 298.15 K (vibrations below 60 cm^-1 counted as 60): 656.5 J/(mol K)
Rotational constants (GHz): 0.452, 0.219, 0.194

CP(C)C[C@H](CCl)n1nnnc1Cl, C6H11Cl2N4P:

24
CP(C)C[C@H](CCl)n1nnnc1Cl
N -2.01 1.76 -1.71
Cl -2.80 1.09 1.91
H -1.34 -2.07 -1.62
N -2.61 2.13 -0.55
H 3.34 -1.04 1.22
H 3.29 -0.13 -0.30
N -1.55 0.25 -0.30
C 3.10 -0.08 0.77
C 0.56 -0.92 0.07
H 0.96 -1.88 0.41
Cl -3.29 -2.29 -0.32
C -2.32 1.17 0.30
H 3.76 0.67 1.21
H 0.23 2.29 0.10
C -0.95 -0.98 0.20
N -1.37 0.64 -1.58
H 0.84 -0.80 -0.98
C -1.53 -2.17 -0.56
H 1.48 1.64 -0.97
H -1.24 -1.04 1.25
H -1.08 -3.09 -0.18
P 1.36 0.37 1.13
H 1.92 2.61 0.45
C 1.23 1.86 0.07

Frequencies (harmonic, cm-1): 29, 45, 62, 69, 86, 152, 162, 199, 202, 217, 225, 241, 280, 301, 312, 340, 490, 519, 538, 650, 680, 706, 720, 727, 731, 797, 816, 838, 898, 919, 965, 972, 1005, 1064, 1077, 1092, 1125, 1168, 1206, 1247, 1271, 1306, 1318, 1322, 1338, 1358, 1410, 1450, 1460, 1464, 1470, 1477, 1481, 1484, 1501, 3026, 3029, 3032, 3084, 3095, 3099, 3115, 3118, 3129, 3130, 3164
Zero-point energy: 473 kJ/mol
Entropy at 298.15 K (vibrations below 60 cm^-1 counted as 60): 511.3 J/(mol K)
Rotational constants (GHz): 0.679, 0.419, 0.348

CP(C)C[C@H](N)C(Br)(Br)Oc1cc(Cl)[nH]c1C(F)F, C10H14Br2ClF2N2OP:

33
CP(C)C[C@H](N)C(Br)(Br)Oc1cc(Cl)[nH]c1C(F)F
H -1.07 1.87 1.61
C -0.29 0.89 -0.14
Br -0.02 -0.77 2.21
C 2.77 -3.94 0.53
H -1.47 -0.51 -1.05
H 0.20 1.18 -1.07
C 1.47 -2.32 -0.21
C 0.67 -3.47 -2.39
H -3.65 4.06 -0.19
H -1.35 4.51 2.04
H -1.59 5.71 0.76
P -1.30 3.51 -0.21
Br 2.44 0.64 0.74
C 0.67 -0.16 0.47
H 2.59 -2.13 1.73
C -0.49 2.13 0.72
C -3.07 3.19 0.12
F 1.46 -4.00 -3.36
C 2.33 -2.69 0.85
N 2.23 -4.34 -0.65
H 0.48 2.51 1.05
N -1.58 0.33 -0.48
H 0.28 -2.51 -2.73
F -0.39 -4.33 -2.25
Cl 3.85 -4.96 1.38
H -3.26 3.00 1.18
O 0.73 -1.18 -0.43
C 1.42 -3.34 -1.13
H -3.40 2.33 -0.46
H -2.08 0.06 0.36
H 0.03 5.10 1.08
C -1.03 4.83 1.05
H 2.44 -5.20 -1.12

Frequencies (harmonic, cm-1): 2, 21, 28, 36, 40, 60, 94, 96, 100, 121, 139, 158, 163, 184, 192, 198, 202, 228, 242, 256, 272, 311, 315, 328, 338, 356, 414, 446, 461, 464, 481, 554, 579, 630, 644, 690, 694, 714, 724, 762, 766, 792, 808, 838, 865, 878, 902, 924, 971, 980, 991, 1033, 1064, 1078, 1104, 1128, 1150, 1170, 1192, 1239, 1253, 1305, 1313, 1328, 1349, 1357, 1369, 1406, 1407, 1458, 1468, 1471, 1471, 1477, 1487, 1503, 1518, 1654, 1666, 3021, 3023, 3028, 3046, 3104, 3108, 3109, 3126, 3126, 3147, 3300, 3498, 3594, 3671
Zero-point energy: 627 kJ/mol
Entropy at 298.15 K (vibrations below 60 cm^-1 counted as 60): 669.0 J/(mol K)
Rotational constants (GHz): 0.321, 0.116, 0.102

CP(C)C[C@H](N)c1nnns1, C5H11N4PS:

22
CP(C)C[C@H](N)c1nnns1
H 3.05 -0.54 1.09
N -1.21 2.76 1.80
H 2.22 1.37 0.27
C 0.86 0.06 -0.75
H 1.67 -0.35 -1.35
H -2.04 0.38 -0.96
H 1.60 -1.23 1.38
S 0.15 1.11 2.99
P -0.34 -1.33 -0.47
C -1.92 -0.43 -0.24
C 1.47 0.63 0.54
H 0.38 -2.30 -2.58
N -0.37 2.27 0.85
H -1.34 -2.57 -2.29
C -0.54 -1.83 -2.22
N 2.11 -0.35 1.41
C 0.44 1.37 1.34
H -2.73 -1.15 -0.38
H 0.39 0.87 -1.32
H -2.00 -0.03 0.77
H -0.78 -0.98 -2.86
N -1.08 2.25 2.97

Frequencies (harmonic, cm-1): 36, 38, 76, 157, 161, 185, 202, 220, 242, 251, 267, 285, 347, 450, 516, 550, 617, 652, 663, 702, 731, 745, 759, 808, 840, 874, 906, 927, 933, 968, 991, 1048, 1098, 1146, 1209, 1244, 1267, 1284, 1321, 1326, 1340, 1402, 1444, 1462, 1468, 1477, 1482, 1489, 1666, 3026, 3028, 3032, 3056, 3087, 3116, 3118, 3130, 3131, 3483, 3590
Zero-point energy: 449 kJ/mol
Entropy at 298.15 K (vibrations below 60 cm^-1 counted as 60): 463.0 J/(mol K)
Rotational constants (GHz): 1.478, 0.577, 0.495